Geometry and vibrations (computed, gas phase, Å, at the energy minimum)

**N#C/C=C\C(=O)CF, C5H4FNO**

12
C5H4FNO
F 1.1781 2.3055 -0.2262
H -0.0977 -1.3102 2.4343
C -0.9778 -2.2112 0.7282
O -0.5984 -0.4854 -1.4013
C 0.1757 -0.0311 0.7948
C -0.2695 -1.1535 1.3784
H 1.2314 1.3399 -1.9954
N -1.5554 -3.1319 0.3269
C -0.0196 0.2628 -0.6460
C 0.5297 1.5652 -1.1945
H 0.7000 0.6977 1.3928
H -0.2966 2.1524 -1.5921

Frequencies (harmonic, cm-1): 24, 62, 128, 203, 247, 297, 422, 485, 512, 608, 698, 776, 840, 985, 1000, 1025, 1094, 1199, 1237, 1267, 1391, 1434, 1484, 1647, 1760, 2271, 3075, 3135, 3194, 3230
Zero-point energy: 51.1 kcal/mol
Entropy at 298.15 K (vibrations below 60 cm^-1 counted as 60): 374.4 J/(mol K)
Rotational constants (GHz): 5.609, 1.120, 0.939

**N#CCC(=O)/C=C\C(F)(F)F, C6H4F3NO**

15
C6H4F3NO
H 1.4005 1.5059 -0.0710
C -0.7885 -0.4245 -1.9492
C -0.4042 0.7133 0.8804
C 0.5231 0.9071 -0.2833
F -0.3405 -1.4932 -2.6159
C 1.3393 -0.5011 2.1487
N 2.4744 -0.5194 2.3655
O -1.3391 1.4453 1.0744
C -0.0862 -0.4305 1.8400
H 1.0585 0.6626 -2.2992
H -0.6695 -0.2942 2.7472
H -0.3893 -1.3629 1.3608
F -1.6143 0.2323 -2.7649
F -1.5159 -0.8771 -0.9192
C 0.3517 0.4365 -1.5142

Frequencies (harmonic, cm-1): 11, 35, 57, 114, 128, 190, 258, 342, 351, 413, 446, 498, 514, 553, 604, 663, 738, 757, 797, 860, 966, 968, 991, 1140, 1180, 1199, 1219, 1241, 1298, 1315, 1434, 1455, 1718, 1787, 2301, 3068, 3138, 3174, 3212
Zero-point energy: 58.8 kcal/mol
Entropy at 298.15 K (vibrations below 60 cm^-1 counted as 60): 432.0 J/(mol K)
Rotational constants (GHz): 1.953, 0.671, 0.599

**N#CCC(=O)/C=C/O, C5H5NO2**

13
C5H5NO2
H 0.5103 0.4364 1.0828
C -1.9329 0.9016 0.8379
H -1.7144 1.3874 -1.1784
C 1.8417 -0.7465 -0.0645
C -0.3997 -0.2478 -0.8100
O -0.3108 -0.8752 -1.8454
C 0.6735 -0.1310 0.1769
N -2.0680 1.2125 1.9430
H 2.7311 -0.2346 1.5266
C -1.7148 0.4982 -0.5465
H 1.9957 -1.3160 -0.9699
H -2.5282 -0.1401 -0.8842
O 2.9164 -0.7448 0.7318

Frequencies (harmonic, cm-1): 18, 91, 117, 208, 222, 342, 359, 456, 516, 552, 567, 641, 829, 921, 938, 980, 1021, 1129, 1174, 1225, 1302, 1330, 1337, 1420, 1448, 1664, 1748, 2299, 3070, 3130, 3192, 3219, 3801
Zero-point energy: 59.0 kcal/mol
Entropy at 298.15 K (vibrations below 60 cm^-1 counted as 60): 377.5 J/(mol K)
Rotational constants (GHz): 3.126, 1.274, 0.915